# Deprotonation enthalpies, calculated (gas phase, 298.15 K, ±0.5 kcal/mol)

## C=Cc1nc(N(C)C)c[nH]1

ion formed            atom  deprotonation enthalpy (kcal/mol)
C=Cc1nc(N(C)C)c[n-]1  N     345.3

## C=Cc1nc(N)c[nH]1

ion formed            atom  deprotonation enthalpy (kcal/mol)
C=Cc1nc(N)c[n-]1      N     346.3
C=Cc1nc([NH-])c[nH]1  N     373.5

## C=Cc1nc(NC(C)=O)c[nH]1

ion formed                   atom  deprotonation enthalpy (kcal/mol)
C=Cc1nc(NC(C)=O)c[n-]1       N     339.5
C=Cc1nc([N-]C(C)=O)c[nH]1    N     353.0
C=Cc1nc(NC([CH2-])=O)c[nH]1  C     371.5

## C=Cc1nc(OC(C)=O)c[nH]1

ion formed                   atom  deprotonation enthalpy (kcal/mol)
C=Cc1nc(OC(C)=O)c[n-]1       N     336.8
C=Cc1nc(OC([CH2-])=O)c[nH]1  C     364.4